**Conformers (calculated, isolated molecules, atoms numbered as in the SMILES, hydrogens last, ±0.1 kcal/mol)**

O/N=C(\B(O)O)N1CC[C@H]2NCC[C@H]21:

{"conformer": "1", "shape": "H15-O1-N2-C3 176°; N2-C3-B4-O5 -14°; C3-B4-O5-H16 7°; C3-B4-O6-H17 -178°; N2-C3-N7-C8 2°; hydrogen bond O5-H···O1 1.82 Å", "energy_above_the_lowest_kcal_per_mol": 0.00}
{"conformer": "2", "shape": "H15-O1-N2-C3 -172°; N2-C3-B4-O5 89°; C3-B4-O5-H16 -178°; C3-B4-O6-H17 178°; N2-C3-N7-C8 -163°", "energy_above_the_lowest_kcal_per_mol": 6.76}
{"conformer": "3", "shape": "H15-O1-N2-C3 11°; N2-C3-B4-O5 159°; C3-B4-O5-H16 -179°; C3-B4-O6-H17 176°; N2-C3-N7-C8 3°; hydrogen bond O1-H···O6 1.83 Å", "energy_above_the_lowest_kcal_per_mol": 11.12}
{"conformer": "4", "shape": "H15-O1-N2-C3 -20°; N2-C3-B4-O5 -143°; C3-B4-O5-H16 178°; C3-B4-O6-H17 -175°; N2-C3-N7-C8 -149°; hydrogen bond O1-H···O6 1.89 Å", "energy_above_the_lowest_kcal_per_mol": 11.63}

O/N=C(\B(O)O)N1CC[C@H]2NCC[C@@H]21:

{"conformer": "1", "shape": "H15-O1-N2-C3 -178°; N2-C3-B4-O5 -170°; C3-B4-O5-H16 179°; C3-B4-O6-H17 -4°; N2-C3-N7-C8 -142°; hydrogen bond O6-H···O1 1.82 Å", "energy_above_the_lowest_kcal_per_mol": 0.00}
{"conformer": "2", "shape": "H15-O1-N2-C3 -8°; N2-C3-B4-O5 -163°; C3-B4-O5-H16 179°; C3-B4-O6-H17 -177°; N2-C3-N7-C8 -137°; hydrogen bond O1-H···O6 1.83 Å", "energy_above_the_lowest_kcal_per_mol": 11.16}